Geometry and vibrations of C#COC#Cc1nc([C@H](O)C(C)=O)cc2nnoc12, C12H7N3O4 (calculated, gas phase, Å, at the energy minimum)

26
C12H7N3O4
C 6.019 2.127 1.210
N -0.406 0.292 0.421
C 1.864 1.005 0.579
C -2.774 -0.171 0.273
H -2.844 0.625 1.022
C -1.069 -2.019 0.137
O 3.616 2.791 0.839
N 2.184 -3.365 0.100
H -1.408 1.218 -2.034
H -2.041 2.275 -0.795
O -3.664 -1.206 0.557
C 0.887 -0.022 0.426
C -2.330 1.603 -1.599
H -1.859 -2.746 0.048
H -2.898 2.123 -2.365
O -4.087 -0.006 -1.680
C -3.139 0.455 -1.081
H 7.035 1.868 1.368
C 1.252 -1.368 0.285
H -4.295 -1.211 -0.179
C -1.343 -0.667 0.277
C 0.282 -2.340 0.147
N 0.958 -3.552 0.038
C 4.867 2.404 1.031
C 2.736 1.821 0.707
O 2.458 -1.933 0.266

Vibrational wavenumbers, cm⁻¹: 16, 27, 35, 57, 67, 85, 106, 114, 164, 189, 224, 280, 295, 303, 320, 363, 369, 376, 385, 387, 435, 486, 526, 534, 553, 582, 596, 603, 623, 633, 654, 671, 689, 714, 795, 817, 852, 885, 907, 973, 990, 996, 1046, 1063, 1140, 1160, 1210, 1224, 1265, 1275, 1304, 1345, 1378, 1404, 1426, 1434, 1466, 1476, 1480, 1497, 1635, 1647, 1768, 2245, 2360, 3019, 3056, 3132, 3170, 3245, 3476, 3671
Zero-point energy: 453 kJ/mol
Entropy at 298.15 K (vibrations below 60 cm^-1 counted as 60): 565.3 J/(mol K)
Rotational constants (GHz): 0.565, 0.212, 0.162